# Bond dissociation enthalpies (computed, isolated molecules, 298.15 K, ±0.02 eV)

## COc1cc(Cl)no1

bond	radicals formed	bond dissociation enthalpy (eV)
C-O	[CH3] (methyl radical) + [O]c1cc(Cl)no1	2.469
C-O	C[O] (methoxy radical) + Clc1c[c]on1	4.762
C-Cl	COc1c[c]no1 + [Cl] (chlorine atom)	4.231
C-H	[CH2]Oc1cc(Cl)no1 + [H] (hydrogen atom)	4.335
C-H	COc1[c]c(Cl)no1 + [H] (hydrogen atom)	5.336

## COc1cc(N(C)C)no1

bond	radicals formed	bond dissociation enthalpy (eV)
C-O	[CH3] (methyl radical) + CN(C)c1cc([O])on1	2.323
C-O	C[O] (methoxy radical) + CN(C)c1c[c]on1	4.711
C-N	COc1c[c]no1 + C[N]C	4.425
C-N	C[N]c1cc(OC)on1 + [CH3] (methyl radical)	3.246
C-H	[CH2]Oc1cc(N(C)C)no1 + [H] (hydrogen atom)	4.304
C-H	COc1[c]c(N(C)C)no1 + [H] (hydrogen atom)	5.233
C-H	[CH2]N(C)c1cc(OC)on1 + [H] (hydrogen atom)	3.983

## COc1cc(N)no1

bond	radicals formed	bond dissociation enthalpy (eV)
C-O	[CH3] (methyl radical) + Nc1cc([O])on1	2.346
C-O	C[O] (methoxy radical) + Nc1c[c]on1	4.719
C-N	COc1c[c]no1 + [NH2] (amino radical)	4.745
C-H	[CH2]Oc1cc(N)no1 + [H] (hydrogen atom)	4.308
C-H	COc1[c]c(N)no1 + [H] (hydrogen atom)	5.270
N-H	COc1cc([NH])no1 + [H] (hydrogen atom)	4.064